Bond strengths, computed (gas phase, 298.15 K, machine-learned potential, ±2 kJ/mol)

**FC1CC(Cc2ccccc2)CO1**

bond: radicals formed; bond dissociation enthalpy (kJ/mol)
C-F: [F] (fluorine atom) + [CH]1CC(Cc2ccccc2)CO1; 491.4
C-C: FC1C[CH]CO1 + [CH2]c1ccccc1 (benzyl radical); 318.6
C-C: [CH2]C1COC(F)C1 + [c]1ccccc1 (phenyl radical); 430.0
C-H: F[C]1CC(Cc2ccccc2)CO1 + [H] (hydrogen atom); 419.3
C-H: FC1[CH]C(Cc2ccccc2)CO1 + [H] (hydrogen atom); 417.7
C-H: FC1C[C](Cc2ccccc2)CO1 + [H] (hydrogen atom); 406.1
C-H: FC1CC([CH]c2ccccc2)CO1 + [H] (hydrogen atom); 368.9
C-H: FC1CC(Cc2[c]cccc2)CO1 + [H] (hydrogen atom); 470.2
C-H: FC1CC(Cc2c[c]ccc2)CO1 + [H] (hydrogen atom); 470.9
C-H: FC1CC(Cc2cc[c]cc2)CO1 + [H] (hydrogen atom); 472.6
C-H: FC1CC(Cc2ccccc2)[CH]O1 + [H] (hydrogen atom); 401.2

**O=C(O)CCC(CO)c1ccccc1**

C-O: O=[C]CCC(CO)c1ccccc1 + [OH] (hydroxyl radical); 458.0
C-C: O=[C]O + [CH2]CC(CO)c1ccccc1; 391.2
C-C: [CH2]C(=O)O + [CH2]C(CO)c1ccccc1; 361.5
C-C: [CH2]CC(=O)O + OC[CH]c1ccccc1; 333.0
C-C: O=C(O)CC[CH]c1ccccc1 + [CH2]O; 315.5
C-O: [CH2]C(CCC(=O)O)c1ccccc1 + [OH] (hydroxyl radical); 396.9
C-C: O=C(O)CC[CH]CO + [c]1ccccc1 (phenyl radical); 426.8
O-H: [O]C(=O)CCC(CO)c1ccccc1 + [H] (hydrogen atom); 458.2
C-H: O=C(O)[CH]CC(CO)c1ccccc1 + [H] (hydrogen atom); 395.6
C-H: O=C(O)C[CH]C(CO)c1ccccc1 + [H] (hydrogen atom); 418.9
C-H: O=C(O)CC[C](CO)c1ccccc1 + [H] (hydrogen atom); 379.2
C-H: O=C(O)CCC([CH]O)c1ccccc1 + [H] (hydrogen atom); 397.7
O-H: [O]CC(CCC(=O)O)c1ccccc1 + [H] (hydrogen atom); 445.6
C-H: O=C(O)CCC(CO)c1[c]cccc1 + [H] (hydrogen atom); 469.3
C-H: O=C(O)CCC(CO)c1c[c]ccc1 + [H] (hydrogen atom); 470.7
C-H: O=C(O)CCC(CO)c1cc[c]cc1 + [H] (hydrogen atom); 472.0

**CN(C)C1=CCCC1c1ccccc1**

C-N: [CH3] (methyl radical) + C[N]C1=CCCC1c1ccccc1; 285.1
C-N: C[N]C + [C]1=CCCC1c1ccccc1; 417.6
C-C: CN(C)C1=CCC[CH]1 + [c]1ccccc1 (phenyl radical); 376.2
C-H: [CH2]N(C)C1=CCCC1c1ccccc1 + [H] (hydrogen atom); 378.0
C-H: CN(C)C1=[C]CCC1c1ccccc1 + [H] (hydrogen atom); 478.0
C-H: CN(C)C1=C[CH]CC1c1ccccc1 + [H] (hydrogen atom); 350.2
C-H: CN(C)C1=CC[CH]C1c1ccccc1 + [H] (hydrogen atom); 409.1
C-H: CN(C)C1=CCC[C]1c1ccccc1 + [H] (hydrogen atom); 333.9
C-H: CN(C)C1=CCCC1c1[c]cccc1 + [H] (hydrogen atom); 470.2
C-H: CN(C)C1=CCCC1c1c[c]ccc1 + [H] (hydrogen atom); 469.5
C-H: CN(C)C1=CCCC1c1cc[c]cc1 + [H] (hydrogen atom); 470.8

**CC(C)(C)c1cc(N)ccn1**

C-C: [CH3] (methyl radical) + C[C](C)c1cc(N)ccn1; 320.6
C-C: C[C](C)C (tert-butyl radical) + Nc1c[c]ncc1; 401.3
C-N: CC(C)(C)c1c[c]ccn1 + [NH2] (amino radical); 442.1
C-H: [CH2]C(C)(C)c1cc(N)ccn1 + [H] (hydrogen atom); 427.4
C-H: CC(C)(C)c1[c]c(N)ccn1 + [H] (hydrogen atom); 469.7
N-H: CC(C)(C)c1cc([NH])ccn1 + [H] (hydrogen atom); 399.8
C-H: CC(C)(C)c1cc(N)[c]cn1 + [H] (hydrogen atom); 477.7
C-H: CC(C)(C)c1cc(N)c[c]n1 + [H] (hydrogen atom); 445.7

**B(CC1CCC1)C1CCC1**

C-B: [BH]C1CCC1 + [CH2]C1CCC1; 423.5
C-C: [CH2]BC1CCC1 + [CH]1CCC1; 345.4
C-B: [BH]CC1CCC1 + [CH]1CCC1; 425.6
B-H: [B](CC1CCC1)C1CCC1 + [H] (hydrogen atom); 433.8
C-H: B([CH]C1CCC1)C1CCC1 + [H] (hydrogen atom); 376.2
C-H: B(C[C]1CCC1)C1CCC1 + [H] (hydrogen atom); 408.5
C-H: B(CC1[CH]CC1)C1CCC1 + [H] (hydrogen atom); 420.0
C-H: B(CC1C[CH]C1)C1CCC1 + [H] (hydrogen atom); 418.7
C-H: B(CC1CCC1)[C]1CCC1 + [H] (hydrogen atom); 363.7
C-H: B(CC1CCC1)C1[CH]CC1 + [H] (hydrogen atom); 394.1
C-H: B(CC1CCC1)C1C[CH]C1 + [H] (hydrogen atom); 414.0

**CC(=O)Oc1ccc2cc(C#N)oc2c1**

C-C: [CH3] (methyl radical) + N#Cc1cc2ccc(O[C]=O)cc2o1; 396.3
C-O: C[C]=O (acetyl radical) + N#Cc1cc2ccc([O])cc2o1; 309.8
C-O: CC([O])=O + N#Cc1cc2cc[c]cc2o1; 417.4
C-C: CC(=O)Oc1ccc2c[c]oc2c1 + [C]#N; 576.1
C-H: [CH2]C(=O)Oc1ccc2cc(C#N)oc2c1 + [H] (hydrogen atom); 412.3
C-H: CC(=O)Oc1[c]cc2cc(C#N)oc2c1 + [H] (hydrogen atom); 478.7
C-H: CC(=O)Oc1c[c]c2cc(C#N)oc2c1 + [H] (hydrogen atom); 477.9
C-H: CC(=O)Oc1ccc2[c]c(C#N)oc2c1 + [H] (hydrogen atom); 507.1
C-H: CC(=O)Oc1[c]c2oc(C#N)cc2cc1 + [H] (hydrogen atom); 492.9

**N#CCC1C=CC(CO)C=C1**

C-C: [C]#N + [CH2]C1C=CC(CO)C=C1; 511.6
C-C: [CH2]C#N + OCC1C=C[CH]C=C1; 249.1
C-C: N#CCC1C=C[CH]C=C1 + [CH2]O; 265.5
C-O: [CH2]C1C=CC(CC#N)C=C1 + [OH] (hydroxyl radical); 402.8
C-H: N#C[CH]C1C=CC(CO)C=C1 + [H] (hydrogen atom); 391.8
C-H: N#CC[C]1C=CC(CO)C=C1 + [H] (hydrogen atom); 320.4
C-H: N#CCC1[C]=CC(CO)C=C1 + [H] (hydrogen atom); 461.4
C-H: N#CCC1C=[C]C(CO)C=C1 + [H] (hydrogen atom); 460.5
C-H: N#CCC1C=C[C](CO)C=C1 + [H] (hydrogen atom); 318.8
C-H: N#CCC1C=CC([CH]O)C=C1 + [H] (hydrogen atom); 392.8
O-H: N#CCC1C=CC(C[O])C=C1 + [H] (hydrogen atom); 440.8

**CON1CCOC(S)C1**

C-O: [CH3] (methyl radical) + [O]N1CCOC(S)C1; 230.4
N-O: C[O] (methoxy radical) + SC1C[N]CCO1; 229.5
C-S: CON1C[CH]OCC1 + [SH] (sulfanyl radical); 304.2
C-H: [CH2]ON1CCOC(S)C1 + [H] (hydrogen atom); 405.3
C-H: CON1[CH]COC(S)C1 + [H] (hydrogen atom); 402.7
C-H: CON1C[CH]OC(S)C1 + [H] (hydrogen atom); 411.8
C-H: CON1CCO[C](S)C1 + [H] (hydrogen atom); 391.3
S-H: CON1CCOC([S])C1 + [H] (hydrogen atom); 363.5
C-H: CON1[CH]C(S)OCC1 + [H] (hydrogen atom); 401.7